# Computed electron affinities of radicals (gas phase, 298.15 K, ±2 kJ/mol)

radical: anion | electron affinity (kJ/mol)
N[C](F)C(=O)OCC1CC1: N[C-](F)C(=O)OCC1CC1 | 113
[NH]S(=O)(=O)Cc1ccc(C(F)(F)F)cc1: [NH-]S(=O)(=O)Cc1ccc(C(F)(F)F)cc1 | 349
NS(=O)(=O)[CH]c1ccc(C(F)(F)F)cc1: NS(=O)(=O)[CH-]c1ccc(C(F)(F)F)cc1 | 258
C=C[C](O)C(=O)OC: C=C[C-](O)C(=O)OC | 134
C=CC([O])C(=O)OC: C=CC([O-])C(=O)OC | 246